## Calculated reaction energies (isolated molecules, 298.15 K, ±3 kJ/mol)

reaction,type,reaction enthalpy (kJ/mol),Gibbs energy of reaction (kJ/mol)
CC(=O)OCC(=O)CC#N + ClCl → CC(=O)OC(Cl)C(=O)CC#N + Cl,chlorination of a saturated carbon,-105.9,-105.0
CC(=O)OCC(=O)CC#N + NO → CC(=O)OCC(CC#N)=NO + O,oxime formation,-50.2,-40.9
CC(=O)OCC(=O)CCl + [H][H] → CC(=O)OCC(O)CCl,hydrogenation of the C=O bond,-82.4,-42.9
CC(=O)OCC(=O)CCl + CO → COC(O)(CCl)COC(C)=O,addition of methanol to the carbonyl group,-50.0,7.0